Acidities (computed, gas phase, 298.15 K, from a machine-learned potential, ±2 kJ/mol):

CN(C)CNC(=O)CO

| ion formed | atom | deprotonation enthalpy (kJ/mol) |
| --- | --- | --- |
| CN(C)C[N-]C(=O)CO | N | 1459 |
| CN(C)CNC(=O)C[O-] | O | 1497 |
| CN(C)CNC(=O)[CH-]O | C | 1562 |

CSc1cc(CO)ccn1

| ion formed | atom | deprotonation enthalpy (kJ/mol) |
| --- | --- | --- |
| CSc1cc(C[O-])ccn1 | O | 1517 |

NC(=O)c1ccc([N+](=O)[O-])[nH]1

| ion formed | atom | deprotonation enthalpy (kJ/mol) |
| --- | --- | --- |
| NC(=O)c1ccc([N+](=O)[O-])[n-]1 | N | 1356 |
| [NH-]C(=O)c1ccc([N+](=O)[O-])[nH]1 | N | 1425 |

CC(=O)NN1CCN(S)CC1

| ion formed | atom | deprotonation enthalpy (kJ/mol) |
| --- | --- | --- |
| CC(=O)NN1CCN([S-])CC1 | S | 1443 |
| CC(=O)[N-]N1CCN(S)CC1 | N | 1480 |
| [CH2-]C(=O)NN1CCN(S)CC1 | C | 1556 |